Computed reaction energies (isolated molecules, 298.15 K, from a machine-learned potential, ±0.04 eV):

| reaction | type | reaction enthalpy (eV) | ΔG (eV) |
| --- | --- | --- | --- |
| CC(=O)OC1CCN(C(C)(C)C)C(=O)C1 + C (methane) ⇌ CC (ethane) + CC(=O)OC1CCN(C(C)C)C(=O)C1 | exchange of groups with methane | 0.035 | -0.053 |
| CC(=O)OC1CCN(C(C)(C)C)C(=O)C1 + O (water) ⇌ CC(=O)O (acetic acid) + CC(C)(C)N1CCC(O)CC1=O | hydrolysis of the C(=O)-O bond | 0.164 | 0.085 |